A relaxed molecule, calculated positions (Å). Atoms in no particular order

C1: at (0.78, -1.92, 0.06)
C2: at (-0.53, 0.10, -0.92)
C3: at (1.75, -0.91, 0.46)
H4: at (0.27, -2.29, 0.95)
N5: at (2.46, -0.04, 0.74)
H6: at (0.61, 2.20, 0.88)
H7: at (-0.98, 2.42, 1.64)
Cl8: at (-0.95, 3.16, -0.60)
O9: at (-0.91, -2.16, -1.58)
H10: at (-1.40, 0.31, -1.55)
H11: at (0.33, 0.61, -1.36)
C12: at (-0.29, -1.39, -0.89)
H13: at (1.28, -2.76, -0.42)
O14: at (-1.18, -0.06, 1.36)
C15: at (-0.78, 0.65, 0.47)
C16: at (-0.46, 2.10, 0.75)

Bonds of each atom but hydrogen, with their lengths:
C1: C3 1.46, H4 1.09, C12 1.53, H13 1.09
C2: H10 1.09, H11 1.09, C12 1.51, C15 1.52
C3: C1 1.46, N5 1.16
N5: C3 1.16
Cl8: C16 1.78
O9: C12 1.21
C12: C1 1.53, C2 1.51, O9 1.21
O14: C15 1.21
C15: C2 1.52, O14 1.21, C16 1.51
C16: H6 1.08, H7 1.08, Cl8 1.78, C15 1.51

Double bonds: O9=C12, O14=C15
Triple bond: C3#N5

SMILES: N#CCC(=O)CC(=O)CCl

Atoms in the order of the SMILES: N5, C3, C1, C12, O9, C2, C15, O14, C16, Cl8